**Calculated vibrations (gas phase, harmonic)**

C[S@](=O)[C@@H]1C[C@H]1S(C)(=O)=O, C5H10O3S2

Frequencies (harmonic, cm-1): 48, 70, 83, 150, 192, 204, 216, 235, 282, 315, 330, 405, 416, 479, 515, 526, 661, 700, 718, 787, 902, 926, 948, 957, 969, 986, 995, 1016, 1093, 1105, 1109, 1118, 1178, 1217, 1245, 1338, 1354, 1359, 1377, 1453, 1461, 1463, 1468, 1470, 3043, 3062, 3146, 3148, 3161, 3168, 3173, 3176, 3183, 3250
Zero-point energy: 4.175 eV
Entropy at 298.15 K (vibrations below 60 cm^-1 counted as 60): 442.4 J/(mol K)
Rotational constants (GHz): 2.035, 0.613, 0.567

C[S@](=O)[C@@H]1C[C@@H]1S(C)(=O)=O, C5H10O3S2

Frequencies (harmonic, cm-1): 54, 92, 119, 147, 204, 219, 228, 240, 262, 308, 340, 363, 402, 466, 526, 559, 655, 690, 705, 788, 856, 920, 936, 950, 974, 984, 1003, 1043, 1092, 1104, 1120, 1131, 1182, 1196, 1312, 1334, 1346, 1365, 1380, 1454, 1460, 1475, 1475, 1481, 3042, 3048, 3144, 3149, 3154, 3159, 3161, 3166, 3188, 3248
Zero-point energy: 4.178 eV
Entropy at 298.15 K (vibrations below 60 cm^-1 counted as 60): 436.1 J/(mol K)
Rotational constants (GHz): 2.001, 0.723, 0.625

C[S@](=O)[C@H]1C[C@H]1c1ccc(C(F)(F)F)cc1, C11H11F3OS

Frequencies (harmonic, cm-1): 5, 27, 37, 59, 93, 131, 164, 203, 223, 233, 279, 293, 312, 367, 382, 405, 412, 460, 475, 535, 584, 593, 616, 645, 684, 718, 732, 768, 801, 842, 852, 856, 926, 947, 956, 959, 976, 990, 1036, 1051, 1072, 1086, 1097, 1116, 1127, 1137, 1178, 1188, 1206, 1212, 1243, 1313, 1331, 1334, 1346, 1361, 1408, 1450, 1455, 1472, 1496, 1564, 1628, 1669, 3040, 3146, 3149, 3156, 3158, 3164, 3177, 3203, 3206, 3219, 3242
Zero-point energy: 5.454 eV
Entropy at 298.15 K (vibrations below 60 cm^-1 counted as 60): 518.6 J/(mol K)
Rotational constants (GHz): 1.056, 0.218, 0.208

C[S@](=O)[C@@H]1C[C@H]1c1ccc(C(F)(F)F)cc1, C11H11F3OS

Frequencies (harmonic, cm-1): 6, 34, 44, 58, 95, 127, 161, 190, 212, 227, 276, 305, 322, 389, 399, 410, 428, 447, 480, 522, 585, 605, 619, 645, 666, 700, 748, 756, 810, 849, 852, 890, 917, 942, 953, 976, 987, 993, 1010, 1036, 1078, 1092, 1095, 1111, 1129, 1141, 1176, 1201, 1208, 1210, 1244, 1277, 1330, 1333, 1345, 1360, 1413, 1450, 1452, 1470, 1488, 1565, 1627, 1669, 3042, 3141, 3148, 3158, 3161, 3167, 3176, 3184, 3207, 3212, 3240
Zero-point energy: 5.453 eV
Entropy at 298.15 K (vibrations below 60 cm^-1 counted as 60): 519.4 J/(mol K)
Rotational constants (GHz): 1.421, 0.171, 0.168

C[S@](=O)[C@H]1C[C@@H]1c1ccc(F)cc1, C10H11FOS

Frequencies (harmonic, cm-1): 18, 47, 73, 97, 155, 192, 215, 253, 281, 349, 374, 404, 423, 445, 494, 508, 543, 641, 669, 698, 708, 743, 832, 839, 855, 894, 922, 951, 957, 961, 979, 985, 1009, 1035, 1079, 1091, 1111, 1113, 1144, 1176, 1201, 1247, 1265, 1269, 1314, 1322, 1330, 1412, 1438, 1453, 1470, 1481, 1557, 1640, 1660, 3043, 3140, 3144, 3148, 3160, 3169, 3182, 3190, 3215, 3216, 3238
Zero-point energy: 5.094 eV
Entropy at 298.15 K (vibrations below 60 cm^-1 counted as 60): 463.3 J/(mol K)
Rotational constants (GHz): 2.322, 0.281, 0.269